## Electron affinities of radicals (calculated, isolated molecules, 298.15 K, ±2 kJ/mol)

| radical | anion | electron affinity (kJ/mol) |
| --- | --- | --- |
| C1=C(c2ccco2)[N]N=N1 | c1coc(-c2cnn[n-]2)c1 | 311 |
| C1=C(c2cccs2)[N]N=N1 | c1csc(-c2cnn[n-]2)c1 | 316 |